# Enthalpies of isomers of C8H16BrN3O3, computed (isolated molecules, 298.15 K, from a machine-learned potential, ±1 kJ/mol)

{"isomer": "COC(=O)[C@]1(NN)C[C@@H](Br)CN1CCO", "enthalpy_above_the_lowest_of_these_kj_per_mol": 0}
{"isomer": "COC(=O)[C@]1(NN)C[C@H](Br)CN1CCO", "enthalpy_above_the_lowest_of_these_kj_per_mol": 9}